Computed reaction enthalpies from bond strengths (isolated molecules, 298.15 K, bond dissociation enthalpies in kcal/mol, machine-learned potential, ±0.6 kcal/mol):

CC(=O)c1cc(Cc2ccccc2)ccn1 + [H][H] (hydrogen) → O=Cc1cc(Cc2ccccc2)ccn1 + C (methane): ΔH -5.4 kcal/mol
  broken: C-C in CC(=O)c1cc(Cc2ccccc2)ccn1 88.5, H-H in [H][H] (hydrogen) 104.1
  formed: C-H in O=Cc1cc(Cc2ccccc2)ccn1 93.3, C-H in C (methane) 104.7